# Isomers, calculated (isolated molecules, 298.15 K)

## C7H9ClO4 (±0.01 eV)

isomer	ΔH relative to the lowest isomer listed (eV)
O=C[C@@H]1C[C@@H]2CO[C@H](Cl)[C@]2(O)O1	0.122
O=C[C@@H]1C[C@@H]2CO[C@@H](Cl)[C@]2(O)O1	0.000
O=C[C@@H]1C[C@H]2CO[C@@H](Cl)[C@@]2(O)O1	0.042
O=C[C@@H]1C[C@@H]2CO[C@@H](Cl)[C@@]2(O)O1	0.628

## C14H19F5N2O3 (±0.015 eV)

isomer	ΔH relative to the lowest isomer listed (eV)
NC(=O)[C@@]12NCC[C@@H]1[C@@H]1C[C@@H](COC(F)(F)F)CO[C@]1(F)C[C@H]2F	0.000
NC(=O)[C@@]12NCC[C@@H]1[C@@H]1C[C@H](COC(F)(F)F)CO[C@]1(F)C[C@H]2F	0.131
NC(=O)[C@@]12NCC[C@@H]1[C@H]1C[C@@H](COC(F)(F)F)CO[C@@]1(F)C[C@H]2F	0.114
NC(=O)[C@@]12NCC[C@@H]1[C@H]1C[C@@H](COC(F)(F)F)CO[C@@]1(F)C[C@@H]2F	0.084

## C9H13N2OP (±0.02 eV)

isomer	ΔH relative to the lowest isomer listed (eV)
CC(=O)Nc1ncccc1P(C)C	0.670
CP(C)/C(Cc1ccncc1)=N/O	2.844
CP(C)c1cccc(N(N)C=O)c1	1.871
CP(C)C[C@@H](N=O)c1ccncc1	3.571
CC(=O)Nc1cncc(P(C)C)c1	0.835
CC(=O)Nc1cccnc1P(C)C	0.703
CP(C)C/C(=N\O)c1ccncc1	2.732
CC(=O)Nc1ccc(P(C)C)cn1	0.529
CP(C)[C@@](N)(C#N)Cc1ccco1	2.090
CP(C)C[C@@](N)(C#N)c1ccco1	2.190
CC(=O)NC[P@@H]c1ccc(N)cc1	0.861
CP(C)NC(=O)Nc1ccccc1	0.000

## C7H10BrN (±0.018 eV)

isomer	ΔH relative to the lowest isomer listed (eV)
C=CC[C@@H](Br)CCC#N	0.000
C#C[C@@H]1CCC[C@@H](Br)N1	0.840
N#CCC[C@@H](Br)C1CC1	0.222

## C7H12O2 (±0.008 eV)

isomer	ΔH relative to the lowest isomer listed (eV)
C=COC/C=C\COC	0.082
C=COC/C=C/COC	0.000

## C13H19P (±0.03 eV)

isomer	ΔH relative to the lowest isomer listed (eV)
CP(C)[C@@H](c1ccccc1)C1CCC1	0.420
CC(C)c1cccc(/C=C/P(C)C)c1	0.000
CP(C)[C@@H]1CC[C@H]1Cc1ccccc1	0.366
Cc1ccc([C@@H]2CC[C@H]2P(C)C)cc1	0.284

## C7H5N7OS (±0.03 eV)

isomer	ΔH relative to the lowest isomer listed (eV)
CC(=O)c1ccnc(/N=N/c2nnns2)n1	0.000
c1onnc1CSc1[nH]nc2cnnnc12	1.335

## C12H13FO2 (±0.011 eV)

isomer	ΔH relative to the lowest isomer listed (eV)
C=CO[C@@H](/C=C\OC)c1ccc(F)cc1	0.013
C=CO[C@@H](/C=C/OC)c1ccc(F)cc1	0.000